Calculated reaction enthalpies from bond strengths (isolated molecules, 298.15 K, bond dissociation enthalpies in kJ/mol, ±2 kJ/mol)

COC1CNNC1 + ClCl → ClCOC1CNNC1 + Cl; broken C-H in COC1CNNC1 405, Cl-Cl in ClCl 242; formed C-Cl in ClCOC1CNNC1 361, H-Cl in Cl 431; ΔH 647 - 792 = -145 kJ/mol